Computed bonds broken and formed (gas phase, 298.15 K, bond dissociation enthalpies in kJ/mol, from a machine-learned potential, ±3 kJ/mol):

CC1CC(C)N(C(=O)Nc2[nH]nc(N(C)C)c2Br)C1S(N)(=O)=O + chlorine, ClCl -> hydrogen chloride, Cl + CC1CC(C)(Cl)C(S(N)(=O)=O)N1C(=O)Nc1[nH]nc(N(C)C)c1Br
Broken: H-C in CC1CC(C)N(C(=O)Nc2[nH]nc(N(C)C)c2Br)C1S(N)(=O)=O 403.1, Cl-Cl in chlorine, ClCl 242.0
Formed: H-Cl in hydrogen chloride, Cl 431.1, C-Cl in CC1CC(C)(Cl)C(S(N)(=O)=O)N1C(=O)Nc1[nH]nc(N(C)C)c1Br 341.0
ΔH = 645.1 - 772.1 = -127.0 kJ/mol

CNC(=O)CNC(C)=O + ammonia, N -> CNC(=O)CNC(N)=O + methane, C
Broken: C-C in CNC(=O)CNC(C)=O 375.7, N-H in ammonia, N 448.6
Formed: C-N in CNC(=O)CNC(N)=O 411.0, C-H in methane, C 438.0
ΔH = 824.3 - 849.0 = -24.7 kJ/mol